Computed electron affinities of radicals (gas phase, 298.15 K, ±0.5 kcal/mol)

radical	anion	electron affinity (kcal/mol)
[CH2]C(=O)Oc1ncc(C=C)cn1	C=Cc1cnc(OC([CH2-])=O)nc1	53.0